**Enthalpies of isomers, computed (gas phase, 298.15 K, ±1.2 kJ/mol)**

C17H23N3O2S

| isomer | ΔH relative to the lowest isomer listed (kJ/mol) |
| --- | --- |
| C#C[C@@H]1c2ncsc2C[C@@H]1NC(=O)[C@H]1CCCNC[C@@H]1OCC | 0 |
| C#C[C@@H]1c2ncsc2C[C@@H]1NC(=O)[C@@H]1CCCNC[C@@H]1OCC | 1 |
| C#C[C@@H]1c2ncsc2C[C@@H]1NC(=O)[C@@H]1CCCNC[C@H]1OCC | 1 |
| C#C[C@@H]1c2ncsc2C[C@@H]1NC(=O)[C@H]1CCCNC[C@H]1OCC | 1 |

C11H18O2S

| isomer | ΔH relative to the lowest isomer listed (kJ/mol) |
| --- | --- |
| C=C[C@@H](S/C=C/C(=O)OC)C(C)(C)C | 0 |
| C=C[C@@H](S/C=C\C(=O)OC)C(C)(C)C | 0 |